Relaxed molecules, calculated positions (Å). Atoms in the order of the SMILES, hydrogens last

CC(=O)N[C@H]1CN1

Bonds of each atom but hydrogen, with their lengths:
C1: C2 1.509, H8 1.086, H9 1.087, H10 1.088
C2: C1 1.509, O3 1.219, N4 1.357
O3: C2 1.219
N4: C2 1.357, C5 1.425, H11 1.003
C5: N4 1.425, C6 1.475, N7 1.451, H12 1.081
C6: C5 1.475, N7 1.480, H13 1.080, H14 1.080
N7: C5 1.451, C6 1.480, H15 1.011

Double bond: C2=O3

15
CC(=O)N[C@H]1CN1
C -0.652 1.747 1.797
C -0.656 1.093 0.437
O -1.093 1.652 -0.554
N -0.140 -0.161 0.383
C -0.074 -0.886 -0.842
C 1.205 -1.047 -1.559
N 0.654 -2.135 -0.720
H -1.657 2.095 2.016
H -0.316 1.082 2.589
H 0.001 2.616 1.758
H 0.220 -0.617 1.201
H -0.986 -0.847 -1.421
H 2.090 -0.581 -1.152
H 1.175 -1.161 -2.633
H 0.229 -2.847 -1.299

NCCC(=O)C[C@H](O)[N+](=O)[O-]

Bonds of each atom but hydrogen, with their lengths:
N1: C2 1.470, H12 1.013, H13 1.013
C2: N1 1.470, C3 1.528, H14 1.090, H15 1.093
C3: C2 1.528, C4 1.514, H16 1.089, H17 1.093
C4: C3 1.514, O5 1.210, C6 1.520
O5: C4 1.210
C6: C4 1.520, C7 1.524, H18 1.089, H19 1.090
C7: C6 1.524, O8 1.362, N9 1.536, H20 1.086
O8: C7 1.362, H21 0.982
N9: C7 1.536, O10 1.221, O11 1.217
O10: N9 1.221
O11: N9 1.217

Double bonds: C4=O5, N9=O10

C7 [C@H]: H20, O8, N9 anticlockwise seen from C6

21
NCCC(=O)C[C@H](O)[N+](=O)[O-]
N -0.096 -1.896 -0.496
C -1.113 -1.311 -1.381
C -1.837 -0.145 -0.710
C -0.915 1.027 -0.447
O -0.827 1.944 -1.231
C -0.080 1.016 0.823
C 1.400 1.098 0.469
O 1.831 0.120 -0.375
N 2.130 1.007 1.817
O 2.353 2.063 2.388
O 2.383 -0.104 2.244
H 0.355 -2.676 -0.959
H -0.533 -2.276 0.335
H -0.606 -0.945 -2.274
H -1.859 -2.043 -1.700
H -2.628 0.202 -1.374
H -2.289 -0.485 0.225
H -0.255 0.114 1.408
H -0.353 1.884 1.424
H 1.673 2.076 0.084
H 1.266 -0.676 -0.271